# Electron affinities of radicals, calculated (gas phase, 298.15 K, ±0.5 kcal/mol)

| radical | anion | electron affinity (kcal/mol) |
| --- | --- | --- |
| N[CH]S(=O)(=O)C1(F)CN1 | N[CH-]S(=O)(=O)C1(F)CN1 | 44.1 |
| NCS(=O)(=O)C1(F)C[N]1 | NCS(=O)(=O)C1(F)C[N-]1 | 66.1 |